**Acidities of CC=CCC(C)=O (computed, gas phase, 298.15 K, from a machine-learned potential, ±0.4 kcal/mol)**

ion formed: atom | deprotonation enthalpy (kcal/mol)
CC=C[CH-]C(C)=O: C | 355.1
[CH2-]C(=O)CC=CC: C | 366.1